Conformers (computed, isolated molecules, atoms numbered as in the SMILES, hydrogens last, ±0.1 kcal/mol):

C[C@](C/C=N\O)(CC(N)=O)[C@@H]1CCCCN1:

| conformer | shape | energy above the lowest (kcal/mol) |
| --- | --- | --- |
| 1 | C1-C2-C3-C4 57°; C2-C3-C4-N5 111°; C4-N5-O6-H23 177°; C1-C2-C7-C8 -72°; C2-C7-C8-N9 -98°; C2 on C11 equatorial; hydrogen bond N9-H···N16 2.30 Å | 0.00 |
| 2 | C1-C2-C3-C4 163°; C2-C3-C4-N5 -115°; C4-N5-O6-H23 -179°; C1-C2-C7-C8 175°; C2-C7-C8-N9 95°; C2 on C11 equatorial; hydrogen bond N16-H···O6 2.11 Å | 2.28 |
| 3 | C1-C2-C3-C4 -159°; C2-C3-C4-N5 -113°; C4-N5-O6-H23 -177°; C1-C2-C7-C8 71°; C2-C7-C8-N9 161°; C2 on C11 equatorial; hydrogen bond N16-H···O6 2.22 Å | 2.42 |
| 4 | C1-C2-C3-C4 -35°; C2-C3-C4-N5 96°; C4-N5-O6-H23 177°; C1-C2-C7-C8 52°; C2-C7-C8-N9 -107°; C2 on C11 equatorial | 3.34 |
| 5 | C1-C2-C3-C4 -155°; C2-C3-C4-N5 -104°; C4-N5-O6-H23 49°; C1-C2-C7-C8 53°; C2-C7-C8-N9 -124°; C2 on C11 equatorial; hydrogen bond O6-H···N16 1.80 Å | 4.44 |

C[C@](C/C=N/O)(c1nc(F)nn1C(=O)O)[C@](O)(Br)c1ncncn1:

| conformer | shape | energy above the lowest (kcal/mol) |
| --- | --- | --- |
| 1 | C1-C2-C3-C4 -78°; C2-C3-C4-N5 6°; C4-N5-O6-H31 -179°; C1-C2-C7-N8 -23°; N11-N12-C13-O14 173°; hydrogen bond O15-H···N11 1.88 Å; hydrogen bond O17-H···N20 1.95 Å | 0.00 |
| 2 | C1-C2-C3-C4 -58°; C2-C3-C4-N5 114°; C4-N5-O6-H31 -180°; C1-C2-C7-N8 153°; N11-N12-C13-O14 -178°; hydrogen bond O15-H···N11 1.87 Å; hydrogen bond O17-H···N24 1.94 Å | 1.74 |
| 3 | C1-C2-C3-C4 -59°; C2-C3-C4-N5 -98°; C4-N5-O6-H31 178°; C1-C2-C7-N8 -2°; N11-N12-C13-O14 -174°; hydrogen bond O15-H···N11 1.89 Å; hydrogen bond O17-H···O14 1.69 Å | 2.34 |
| 4 | C1-C2-C3-C4 -56°; C2-C3-C4-N5 112°; C4-N5-O6-H31 -178°; C1-C2-C7-N8 147°; N11-N12-C13-O14 155°; hydrogen bond O17-H···N24 1.96 Å | 3.50 |
| 5 | C1-C2-C3-C4 -77°; C2-C3-C4-N5 4°; C4-N5-O6-H31 -180°; C1-C2-C7-N8 -21°; N11-N12-C13-O14 161°; hydrogen bond O17-H···N20 1.94 Å | 4.29 |